Geometry (calculated, isolated molecules, Å, at the energy minimum):

19
C5H9BBrNO2
H -0.37 2.34 -0.23
H 3.44 -0.77 0.58
B 1.79 -1.44 -0.19
N -3.19 -1.05 0.53
C -2.60 -0.06 0.66
H -1.61 1.67 -1.28
C -1.82 1.17 0.80
H 0.23 -0.60 1.12
Br 1.92 1.19 1.10
H 0.58 0.61 -1.66
O 3.12 -1.53 0.08
C 0.85 -0.25 0.29
C -0.96 1.44 -0.44
O 1.18 -2.42 -0.90
C -0.04 0.29 -0.82
H 1.79 -3.12 -1.13
H -2.50 1.99 0.98
H -1.19 1.08 1.69
H -0.63 -0.56 -1.17
SMILES: N#CCCC[C@H](Br)B(O)O

34
C13H19NO
H -0.28 -2.03 -2.46
H 0.01 1.99 2.67
C 3.44 0.31 2.14
O -1.67 0.23 -2.22
H 1.25 1.08 4.60
H -0.69 -3.49 -1.54
N -1.97 -1.89 -1.16
H -3.93 -1.96 -1.87
H 0.78 0.08 -1.04
C 0.03 0.80 -0.71
H -0.71 -0.70 0.73
C 2.74 0.82 1.06
H -0.03 2.65 0.37
C 2.91 0.40 3.42
H 3.46 0.01 4.27
H 0.07 -2.13 -0.73
C -2.02 -0.47 -1.00
H -1.29 2.20 -1.70
H -3.06 -0.22 -0.77
H -1.61 0.81 0.69
H -2.98 -3.43 -2.13
H -0.14 1.43 -2.81
C -1.07 0.09 0.07
C -0.65 -2.40 -1.50
C 1.49 1.43 1.23
H 3.16 0.75 0.06
C 0.97 1.51 2.52
C 0.72 1.93 0.04
C -2.95 -2.34 -2.14
H 4.41 -0.16 1.99
C 1.67 1.00 3.61
H -2.71 -2.01 -3.16
H 1.40 2.45 -0.64
C -0.76 1.27 -1.93
SMILES: CN(C)[C@H]1C[C@H](Cc2ccccc2)CO1

20
C9H6BrF3O
H -1.43 -0.02 1.10
F -3.02 0.85 -3.00
C 0.55 -0.10 0.22
H 1.76 -0.81 3.83
C 1.43 -0.61 2.82
C -0.37 -0.16 1.27
F -1.10 1.76 -3.35
Br -1.16 -0.50 3.97
H 3.39 -0.70 1.96
H 2.60 -0.25 -0.35
C -1.69 0.66 -2.89
O 0.94 0.20 -2.08
H -1.71 1.24 -0.86
C -1.35 0.39 -1.44
C 1.90 -0.30 0.48
H -1.92 -0.49 -1.13
C 0.13 0.17 -1.19
C 0.08 -0.42 2.56
F -1.37 -0.35 -3.68
C 2.34 -0.55 1.77
SMILES: O=C(CC(F)(F)F)c1cccc(Br)c1

31
C11H20
C 1.30 2.03 1.24
H -2.52 -0.74 0.71
H 0.36 -1.65 0.79
C 1.19 -0.97 -1.38
H 1.19 0.98 3.09
H -1.26 -2.79 -1.16
C 0.11 1.25 -0.91
H 2.22 2.51 1.58
C -0.05 -0.28 -0.82
C -0.37 -0.85 0.60
C -1.76 -1.49 0.49
C -1.87 -1.90 -0.97
H 1.51 2.86 -0.72
H 0.10 1.50 -1.97
H 2.24 1.28 -0.55
H -2.88 -2.13 -1.29
H -1.89 -2.31 1.20
H 0.49 2.73 1.48
H 1.46 -0.56 -2.36
H -2.01 0.12 -1.67
H -1.04 0.88 1.69
H 1.87 0.03 1.79
C 1.08 0.75 2.03
C 1.36 1.87 -0.28
H -1.00 -0.87 -2.71
H -0.56 -0.48 2.68
C -1.27 -0.69 -1.67
H 2.05 -0.87 -0.72
H -0.78 1.72 -0.48
H 1.01 -2.04 -1.51
C -0.28 0.10 1.79
SMILES: C[C@]12CCCCC[C@H]1CCC2

31
C11H20
H -1.18 -1.18 0.24
H 1.04 1.68 1.91
H -1.04 -2.35 -1.78
H 2.21 -0.30 1.58
H 0.52 -1.69 -2.18
C -0.32 0.63 -0.46
C -1.37 0.82 -1.56
H -0.42 1.75 2.87
C 0.31 -0.24 2.54
H -0.92 2.39 0.60
H -2.36 0.69 -1.12
C -0.79 1.33 0.82
H 0.70 -2.61 0.46
H -1.79 0.94 1.05
C 0.07 1.19 2.06
C -1.11 -0.30 -2.58
C 1.37 -0.98 1.72
C 0.93 -1.54 0.36
H 0.95 2.26 -1.11
H -0.44 0.04 -3.36
C 1.03 1.18 -0.93
H 1.82 1.02 -0.21
H -0.63 -0.80 2.55
H 1.77 -1.49 -0.33
H -2.03 -0.62 -3.06
H 1.76 -1.81 2.31
H 0.66 -0.20 3.57
H 1.34 0.72 -1.87
C -0.28 -0.91 -0.32
H -1.33 1.82 -2.00
C -0.45 -1.43 -1.76
SMILES: C[C@]12CCCCC[C@@H]1CCC2

24
C10H12S2
S 0.87 1.33 1.40
C -0.69 0.54 1.55
H 3.17 -2.48 0.14
H -2.39 -1.66 3.18
C 1.49 0.55 -0.15
C 3.00 -1.43 -0.05
H 0.94 -1.51 0.38
H -1.36 0.62 0.70
C -2.45 -0.60 2.90
H -3.06 -0.51 2.00
C 1.79 -0.90 0.08
H -2.96 -0.09 3.71
H -1.05 -0.16 -4.09
C 0.55 0.76 -1.30
C -0.97 1.70 -3.01
H -0.38 -0.10 3.51
C 0.21 -0.15 -2.27
H 2.42 1.09 -0.33
H 0.58 -1.16 -2.28
C -0.67 0.39 -3.25
H -1.61 2.35 -3.58
C -1.08 -0.04 2.69
S -0.21 2.28 -1.58
H 3.85 -0.83 -0.35
SMILES: C=C[C@H](S/C=C/C)c1cccs1